## Calculated tautomeric equilibria (isolated molecules, 298.15 K, ±3 kJ/mol)

| tautomer A | tautomer B | ΔH (A to B) (kJ/mol) | ΔG (A to B) (kJ/mol) |
| --- | --- | --- | --- |
| CC(C)(C)n1nnc2c1CC(=O)C=C2 | CC(C)(C)n1nnc2ccc(O)cc21 | -41.2 | -39.5 |
| CC(C)(C)n1[nH]nc2ccc(=O)cc1-2 | CC(C)(C)n1nnc2ccc(O)cc21 | -119.5 | -119.0 |
| CC(C)(CBr)c1cnccc1NC(O)=NC1CCCC1 | CC(C)(CBr)c1cnccc1NC(=O)NC1CCCC1 | -67.6 | -64.6 |
| CC(C)(CBr)c1cnccc1N=C(O)NC1CCCC1 | CC(C)(CBr)c1cnccc1NC(=O)NC1CCCC1 | -28.4 | -28.9 |
| CC(C)(CBr)c1c[nH]ccc1=NC(O)=NC1CCCC1 | CC(C)(CBr)c1cnccc1NC(=O)NC1CCCC1 | -91.3 | -89.6 |
| CC(C)(CBr)c1c[nH]ccc1=NC(=O)NC1CCCC1 | CC(C)(CBr)c1cnccc1NC(=O)NC1CCCC1 | -23.0 | -21.3 |
| CC(C)(C=C(N)O)OB(O)C1CCSCc2ccccc2C1 | CC(C)(CC(N)=O)OB(O)C1CCSCc2ccccc2C1 | -120.6 | -117.4 |
| CC(C)(CC(=N)O)OB(O)C1CCSCc2ccccc2C1 | CC(C)(CC(N)=O)OB(O)C1CCSCc2ccccc2C1 | -73.9 | -72.0 |
| CC(C)(C=CO)Cc1c[nH]nn1 | CC(C)(CC=O)Cc1c[nH]nn1 | -38.6 | -41.9 |
| CC(C)(C=CO)Cc1cnn[nH]1 | CC(C)(CC=O)Cc1c[nH]nn1 | -38.4 | -38.8 |
| CC(C)(C=CO)Cc1cn[nH]n1 | CC(C)(CC=O)Cc1c[nH]nn1 | -27.5 | -27.7 |
| CC(C)(CC=O)Cc1cn[nH]n1 | CC(C)(CC=O)Cc1c[nH]nn1 | 10.4 | 10.6 |